Electron affinities of radicals (computed, gas phase, 298.15 K, from a machine-learned potential, ±0.02 eV)

radical: anion, electron affinity (eV)
[CH2]S(=O)CC(N)=S: [CH2-]S(=O)CC(N)=S, 2.396
CS(=O)[CH]C(N)=S: CS(=O)[CH-]C(N)=S, 2.758
CS(=O)CC([NH])=S: CS(=O)CC([NH-])=S, 3.355
[C]#Cc1nnn[nH]1: [C-]#Cc1nnn[nH]1, 4.156
C#CC1=NN=N[N]1: C#Cc1nnn[n-]1, 4.187
[C]#CCC[N+](=O)[O-]: [C-]#CCC[N+](=O)[O-], 3.435
O=C1[N]C(O)C1B(O)O: O=C1[N-]C(O)C1B(O)O, 3.501
O=C1NC(O)[C]1B(O)O: O=C1NC(O)[C-]1B(O)O, 2.672
[O]B(O)C1C(=O)NC1O: O=C1NC(O)C1B([O-])O, 4.011
[CH2]C(=O)NC(C)CC#N: [CH2-]C(=O)NC(C)CC#N, 1.968
CC(=O)[N]C(C)CC#N: CC(=O)[N-]C(C)CC#N, 3.265
CC(=O)NC(C)[CH]C#N: CC(=O)NC(C)[CH-]C#N, 1.991
[O]P(=O)(O)CC1CO1: O=P([O-])(O)CC1CO1, 4.352
CC(C)CC[CH]C(N)=O: CC(C)CC[CH-]C(N)=O, 1.486
CC(C)CCCC([NH])=O: CC(C)CCCC([NH-])=O, 2.914